Bracelet cut from silicon, H114Si90, heated, 1.5 ps at each temperature, computed:

temperature (K)	bonds left from before heating	pieces	outcome
300	100%	1	holds its shape
700	100%	1	holds its shape
1100	100%	1	holds its shape
1600	100%	1	holds its shape
2200	100%	1	holds its shape

Skateboard cut from silicon, H72Si53, heated, 1.5 ps at each temperature:

| temperature (K) | bonds left from before heating | pieces | outcome |
| --- | --- | --- | --- |
| 300 | 100% | 1 | holds its shape |
| 700 | 100% | 1 | holds its shape |
| 1100 | 100% | 1 | holds its shape |
| 1600 | 100% | 1 | holds its shape |
| 2200 | 99% | 1 | holds its shape |